# Computed conformers of CCC(=O)CCC(=O)OC(F)(F)F (isolated molecules, atoms numbered as in the SMILES, hydrogens last, ±0.1 kcal/mol)

conformer: shape | ΔE (kcal/mol)
- 1: C1-C2-C3-O4 5°; C2-C3-C5-C6 -172°; C3-C5-C6-C7 67°; C5-C6-C7-O8 17°; C6-C7-O9-C10 -178° | 0.00
- 2: C1-C2-C3-O4 88°; C2-C3-C5-C6 167°; C3-C5-C6-C7 -66°; C5-C6-C7-O8 -17°; C6-C7-O9-C10 179° | 0.81
- 3: C1-C2-C3-O4 0°; C2-C3-C5-C6 -180°; C3-C5-C6-C7 180°; C5-C6-C7-O8 -1°; C6-C7-O9-C10 180° | 1.02
- 4: C1-C2-C3-O4 -1°; C2-C3-C5-C6 179°; C3-C5-C6-C7 -57°; C5-C6-C7-O8 152°; C6-C7-O9-C10 -180° | 1.39
- 5: C1-C2-C3-O4 101°; C2-C3-C5-C6 -180°; C3-C5-C6-C7 68°; C5-C6-C7-O8 21°; C6-C7-O9-C10 -178° | 1.43